Calculated conformers (gas phase, atoms numbered as in the SMILES, hydrogens last, from a machine-learned potential, ±0.004 eV):

OC[C@H](Br)[C@@H]1CO1:

conformer: shape | ΔE (eV)
- 1: H8-O1-C2-C3 -62°; O1-C2-C3-Br4 -170°; C2-C3-C5-C6 42°; hydrogen bond O1-H···O7 2.04 Å | 0.000
- 2: H8-O1-C2-C3 -63°; O1-C2-C3-Br4 63°; C2-C3-C5-C6 -93° | 0.049
- 3: H8-O1-C2-C3 59°; O1-C2-C3-Br4 -62°; C2-C3-C5-C6 -92° | 0.055
- 4: H8-O1-C2-C3 62°; O1-C2-C3-Br4 -67°; C2-C3-C5-C6 24° | 0.070
- 5: H8-O1-C2-C3 62°; O1-C2-C3-Br4 -62°; C2-C3-C5-C6 142° | 0.086

14
OC[C@H](Br)[C@@H]1CO1 conformer 1, 0.000 eV
O 1.11 0.36 -1.82
C 0.99 0.93 -0.54
C -0.45 0.91 -0.07
Br -0.63 1.99 1.55
C -1.01 -0.45 0.24
C -0.23 -1.46 0.96
O -0.41 -1.56 -0.46
H 0.82 -0.56 -1.74
H 1.63 0.43 0.20
H 1.32 1.96 -0.61
H -1.07 1.41 -0.81
H -2.09 -0.51 0.30
H 0.77 -1.23 1.28
H -0.76 -2.22 1.53

14
OC[C@H](Br)[C@@H]1CO1 conformer 2, 0.049 eV
O -2.11 0.73 0.12
C -0.87 1.20 -0.36
C 0.07 0.08 -0.76
Br -0.72 -0.90 -2.26
C 0.35 -0.88 0.35
C 1.53 -0.67 1.20
O 1.51 -1.69 0.19
H -2.54 0.26 -0.61
H -0.42 1.74 0.47
H -1.00 1.89 -1.19
H 1.00 0.48 -1.15
H -0.51 -1.39 0.77
H 2.19 0.16 0.99
H 1.52 -1.03 2.22

14
OC[C@H](Br)[C@@H]1CO1 conformer 3, 0.055 eV
O 2.49 -0.18 0.87
C 1.16 0.28 0.82
C 0.44 -0.12 -0.46
Br 1.38 0.69 -1.98
C -0.98 0.33 -0.46
C -2.03 -0.56 0.04
O -1.85 -0.34 -1.36
H 2.95 0.19 0.12
H 0.64 -0.20 1.66
H 1.10 1.36 0.95
H 0.50 -1.19 -0.63
H -1.13 1.41 -0.41
H -2.93 -0.13 0.46
H -1.76 -1.55 0.38

14
OC[C@H](Br)[C@@H]1CO1 conformer 4, 0.070 eV
O -1.33 -2.16 -0.54
C -0.48 -1.22 0.07
C -0.58 0.14 -0.59
Br 0.13 0.03 -2.41
C 0.15 1.26 0.10
C 1.30 1.05 0.98
O -0.00 1.32 1.52
H -1.06 -2.25 -1.46
H -0.80 -1.12 1.10
H 0.56 -1.56 0.06
H -1.63 0.40 -0.72
H 0.06 2.22 -0.39
H 1.66 0.04 1.16
H 2.02 1.84 1.11

Cc1ccc2c(CN)cccc2c1:

- 1: C5-C6-C7-N8 -74°; C6-C7-N8-H21 -58° | 0.000
- 2: C5-C6-C7-N8 -68°; C6-C7-N8-H21 -175° | 0.011
- 3: C5-C6-C7-N8 179°; C6-C7-N8-H21 -59° | 0.023
- 4: C5-C6-C7-N8 -78°; C6-C7-N8-H21 174° | 0.050

O=C1C[C@H](C2CC2)CCN1O:

- 1: C3-C4-C5-C6 83°; C9-N10-O11-H24 160°; hydrogen bond O11-H···O1 1.90 Å | 0.000
- 2: C3-C4-C5-C6 25°; C9-N10-O11-H24 160°; hydrogen bond O11-H···O1 1.90 Å | 0.068
- 3: C3-C4-C5-C6 82°; C9-N10-O11-H24 150°; hydrogen bond O11-H···O1 1.94 Å | 0.211
- 4: C3-C4-C5-C6 -150°; C9-N10-O11-H24 -149°; hydrogen bond O11-H···O1 1.93 Å | 0.243

CP(C)CC(=S)OCN:

- 1: C1-P2-C4-C5 39°; P2-C4-C5-S6 88°; C4-C5-O7-C8 176°; C5-O7-C8-N9 179°; O7-C8-N9-H20 61° | 0.000
- 2: C1-P2-C4-C5 -174°; P2-C4-C5-S6 -88°; C4-C5-O7-C8 -178°; C5-O7-C8-N9 76°; O7-C8-N9-H20 59° | 0.017
- 3: C1-P2-C4-C5 180°; P2-C4-C5-S6 -94°; C4-C5-O7-C8 -178°; C5-O7-C8-N9 -76°; O7-C8-N9-H20 67° | 0.023
- 4: C1-P2-C4-C5 180°; P2-C4-C5-S6 95°; C4-C5-O7-C8 176°; C5-O7-C8-N9 -180°; O7-C8-N9-H20 61° | 0.032
- 5: C1-P2-C4-C5 -170°; P2-C4-C5-S6 111°; C4-C5-O7-C8 178°; C5-O7-C8-N9 -178°; O7-C8-N9-H20 62° | 0.078

CC(=O)N[C@H]1CCN(F)C(=O)C1:

- 1: C1-C2-N4-C5 174°; C2-N4-C5-C6 75° | 0.000
- 2: C1-C2-N4-C5 -177°; C2-N4-C5-C6 75° | 0.037
- 3: C1-C2-N4-C5 175°; C2-N4-C5-C6 155° | 0.075
- 4: C1-C2-N4-C5 176°; C2-N4-C5-C6 160° | 0.079
- 5: C1-C2-N4-C5 -176°; C2-N4-C5-C6 -63° | 0.091

O=C[C@H](Nc1cnno1)S(=O)(=O)Nc1nnn[nH]1:

- 1: O1-C2-C3-N4 3°; C2-C3-N4-C5 146°; C3-N4-C5-C6 24°; C2-C3-S10-O11 -43°; C3-S10-N13-C14 75°; hydrogen bond N18-H···O12 2.25 Å | 0.000
- 2: O1-C2-C3-N4 -1°; C2-C3-N4-C5 142°; C3-N4-C5-C6 26°; C2-C3-S10-O11 -177°; C3-S10-N13-C14 -73°; hydrogen bond N18-H···O12 2.28 Å | 0.021
- 3: O1-C2-C3-N4 151°; C2-C3-N4-C5 151°; C3-N4-C5-C6 155°; C2-C3-S10-O11 54°; C3-S10-N13-C14 -74°; hydrogen bond N13-H···O1 2.27 Å; hydrogen bond N18-H···O12 2.22 Å | 0.097